Reaction enthalpies from bond strengths (calculated, isolated molecules, 298.15 K, bond dissociation enthalpies in kcal/mol, ±0.5 kcal/mol)

CC(=O)OC(C)CS + Cl (hydrogen chloride) → CCl (chloromethane) + CC(=O)OCCS: ΔH 11.4 kcal/mol
  broken: C-C in CC(=O)OC(C)CS 89.1, Cl-H in Cl (hydrogen chloride) 103.0
  formed: C-Cl in CCl (chloromethane) 83.6, C-H in CC(=O)OCCS 97.1

CC(=O)OC(C)N + BrBr (bromine) → CC(=O)OC(N)Br + CBr (bromomethane): ΔH -2.4 kcal/mol
  broken: C-C in CC(=O)OC(C)N 89.2, Br-Br in BrBr (bromine) 46.0
  formed: C-Br in CC(=O)OC(N)Br 67.4, C-Br in CBr (bromomethane) 70.2